Conformers, computed (isolated molecules, atoms numbered as in the SMILES, hydrogens last, from a machine-learned potential, ±0.4 kJ/mol)

O=C(O)[C@H]1CS[C@H](S(=O)(=O)N[C@@H]2CCCSC2)[C@@H](O)C1:

conformer: shape | ΔE (kJ/mol)
- 1: O1-C2-O3-H21 -1°; O1-C2-C4-C5 -8°; S6-C7-S8-O9 175°; C7-S8-N11-C12 66°; S8-N11-C12-C13 -146°; C2 on C4 equatorial; S8 on C7 equatorial; O19 on C18 equatorial; N11 on C12 equatorial; hydrogen bond O19-H···O9 1.97 Å | 0.00
- 2: O1-C2-O3-H21 0°; O1-C2-C4-C5 4°; S6-C7-S8-O9 172°; C7-S8-N11-C12 -103°; S8-N11-C12-C13 -93°; hydrogen bond O19-H···O9 2.16 Å | 1.01
- 3: O1-C2-O3-H21 1°; O1-C2-C4-C5 136°; S6-C7-S8-O9 178°; C7-S8-N11-C12 -102°; S8-N11-C12-C13 -93°; C2 on C4 equatorial; S8 on C7 equatorial; O19 on C18 equatorial; N11 on C12 equatorial; hydrogen bond O19-H···O9 1.96 Å | 5.69
- 4: O1-C2-O3-H21 1°; O1-C2-C4-C5 -105°; S6-C7-S8-O9 179°; C7-S8-N11-C12 -149°; S8-N11-C12-C13 -61°; hydrogen bond O19-H···O1 2.03 Å | 12.18
- 5: O1-C2-O3-H21 -1°; O1-C2-C4-C5 -8°; S6-C7-S8-O9 179°; C7-S8-N11-C12 -99°; S8-N11-C12-C13 -101°; hydrogen bond O19-H···O9 1.94 Å | 19.88

O=C(O)[C@H]1CS[C@]2(Oc3cccnc3)SCC[C@H]12:

- 1: O1-C2-O3-H19 0°; O1-C2-C4-C5 -32°; S6-C7-O8-C9 -65°; C7-O8-C9-C10 3° | 0.00
- 2: O1-C2-O3-H19 0°; O1-C2-C4-C5 -36°; S6-C7-O8-C9 -67°; C7-O8-C9-C10 -175° | 2.09
- 3: O1-C2-O3-H19 -2°; O1-C2-C4-C5 7°; S6-C7-O8-C9 -61°; C7-O8-C9-C10 -8° | 2.23
- 4: O1-C2-O3-H19 0°; O1-C2-C4-C5 133°; S6-C7-O8-C9 -65°; C7-O8-C9-C10 -178° | 3.85
- 5: O1-C2-O3-H19 0°; O1-C2-C4-C5 -111°; S6-C7-O8-C9 -64°; C7-O8-C9-C10 -93° | 7.70

O=C(O)[C@H]1CS[C@]2(Oc3cccnc3)SCC[C@@H]12:

- 1: O1-C2-O3-H19 -1°; O1-C2-C4-C5 6°; S6-C7-O8-C9 -63°; C7-O8-C9-C10 -10° | 0.00
- 2: O1-C2-O3-H19 2°; O1-C2-C4-C5 -179°; S6-C7-O8-C9 -64°; C7-O8-C9-C10 -5° | 1.67
- 3: O1-C2-O3-H19 2°; O1-C2-C4-C5 -179°; S6-C7-O8-C9 -66°; C7-O8-C9-C10 179° | 4.23

O=C(O)[C@H]1CS[C@@]2(Oc3cccnc3)SCC[C@@H]12:

- 1: O1-C2-O3-H19 0°; O1-C2-C4-C5 -136°; S6-C7-O8-C9 63°; C7-O8-C9-C10 -177° | 0.00
- 2: O1-C2-O3-H19 0°; O1-C2-C4-C5 -11°; S6-C7-O8-C9 62°; C7-O8-C9-C10 87° | 3.54
- 3: O1-C2-O3-H19 0°; O1-C2-C4-C5 -9°; S6-C7-O8-C9 66°; C7-O8-C9-C10 -91° | 4.15
- 4: O1-C2-O3-H19 -1°; O1-C2-C4-C5 -133°; S6-C7-O8-C9 65°; C7-O8-C9-C10 -93° | 6.11

O=C(O)[C@H]1CSC[C@@H]1[N+](=O)[O-]:

- 1: O1-C2-O3-H12 1°; O1-C2-C4-C5 -128°; C7-C8-N9-O10 49° | 0.00
- 2: O1-C2-O3-H12 -1°; O1-C2-C4-C5 -99°; C7-C8-N9-O10 -105° | 2.23
- 3: O1-C2-O3-H12 1°; O1-C2-C4-C5 13°; C7-C8-N9-O10 -131° | 3.88
- 4: O1-C2-O3-H12 2°; O1-C2-C4-C5 50°; C7-C8-N9-O10 -82° | 7.58
- 5: O1-C2-O3-H12 -175°; O1-C2-C4-C5 -16°; C7-C8-N9-O10 77°; hydrogen bond O3-H···O11 1.94 Å | 16.87

O=C(O)[C@H]1CSCC[C@H]1Cc1cc[nH]n1:

- 1: O1-C2-O3-H16 2°; O1-C2-C4-C5 -130°; C8-C9-C10-C11 178°; C9-C10-C11-C12 -115°; C2 on C4 axial; C10 on C9 equatorial | 0.00
- 2: O1-C2-O3-H16 2°; O1-C2-C4-C5 -127°; C8-C9-C10-C11 -64°; C9-C10-C11-C12 111°; C2 on C4 axial; C10 on C9 equatorial | 3.26
- 3: O1-C2-O3-H16 -1°; O1-C2-C4-C5 -152°; C8-C9-C10-C11 -62°; C9-C10-C11-C12 -71°; C2 on C4 equatorial; C10 on C9 axial | 5.10
- 4: O1-C2-O3-H16 -3°; O1-C2-C4-C5 0°; C8-C9-C10-C11 174°; C9-C10-C11-C12 70°; C2 on C4 equatorial; C10 on C9 axial | 7.89
- 5: O1-C2-O3-H16 -3°; O1-C2-C4-C5 -9°; C8-C9-C10-C11 -153°; C9-C10-C11-C12 -112°; C2 on C4 equatorial; C10 on C9 axial | 9.15